# Enthalpies of isomers of C18H25N3O2S, calculated (isolated molecules, 298.15 K, ±1.4 kJ/mol)

isomer	enthalpy above the lowest of these (kJ/mol)
N#C/C=C/[C@@]1(C=O)C[C@@H]2[C@@H](CN1)C[C@H](S)[C@@H]1C[C@H](C(N)=O)CC[C@H]21	16
N#C/C=C/[C@@]1(C=O)C[C@H]2[C@H](CN1)C[C@@H](S)[C@@H]1C[C@@H](C(N)=O)CC[C@@H]12	0
N#C/C=C/[C@@]1(C=O)C[C@H]2[C@@H](CN1)C[C@H](S)[C@@H]1C[C@@H](C(N)=O)CC[C@@H]12	17
N#C/C=C/[C@@]1(C=O)C[C@@H]2[C@H](CN1)C[C@@H](S)[C@@H]1C[C@@H](C(N)=O)CC[C@@H]21	5